# Reaction enthalpies from bond strengths (calculated, isolated molecules, 298.15 K, bond dissociation enthalpies in kJ/mol, ±2 kJ/mol)

CN(C)CCCCCC(C)(C)C + ammonia (N) -> CC(C)(C)CCCN + CCN(C)C: ΔH 39.0 kJ/mol
  broken: C-C in CN(C)CCCCCC(C)(C)C 371.0, N-H in ammonia (N) 448.6
  formed: C-N in CC(C)(C)CCCN 357.6, C-H in CCN(C)C 423.0